## Calculated geometry and vibrations (gas phase, Å, at the energy minimum)

### O=CCCC(=O)Cc1ccccc1, C11H12O2

Harmonic vibrations (cm^-1): 21, 27, 38, 75, 89, 151, 213, 240, 304, 310, 389, 411, 455, 488, 572, 628, 642, 663, 712, 718, 777, 804, 846, 862, 890, 903, 933, 975, 990, 1007, 1018, 1028, 1050, 1066, 1103, 1142, 1173, 1200, 1212, 1218, 1224, 1256, 1307, 1332, 1363, 1375, 1398, 1415, 1443, 1463, 1477, 1488, 1533, 1632, 1653, 1770, 1777, 2947, 3045, 3056, 3057, 3087, 3110, 3121, 3172, 3173, 3188, 3197, 3209
Zero-point energy: 128.1 kcal/mol
Entropy at 298.15 K (vibrations below 60 cm^-1 counted as 60): 464.7 J/(mol K)
Rotational constants (GHz): 1.838, 0.409, 0.387

25
O=CCCC(=O)Cc1ccccc1
O 0.677 2.984 2.132
C -0.479 3.307 1.989
C -1.439 2.575 1.096
C -0.775 1.399 0.409
C -0.350 0.348 1.419
O -1.008 0.135 2.413
C 0.901 -0.441 1.100
C 0.752 -1.182 -0.205
C -0.155 -2.240 -0.296
C -0.328 -2.923 -1.493
C 0.405 -2.556 -2.618
C 1.308 -1.503 -2.538
C 1.478 -0.820 -1.337
H -0.884 4.181 2.526
H -1.845 3.291 0.377
H -2.276 2.243 1.714
H 0.089 1.721 -0.171
H -1.468 0.920 -0.285
H 1.081 -1.127 1.925
H 1.731 0.265 1.040
H -0.725 -2.527 0.579
H -1.030 -3.743 -1.547
H 0.275 -3.090 -3.548
H 1.882 -1.214 -3.406
H 2.186 -0.003 -1.276

### FC(F)(F)[C@H]1N[C@H]1[C@@H]1CO1, C5H6F3NO

Harmonic vibrations (cm^-1): 38, 80, 121, 190, 240, 273, 334, 418, 507, 533, 576, 630, 677, 790, 829, 861, 910, 937, 958, 1001, 1055, 1103, 1116, 1163, 1170, 1178, 1197, 1206, 1216, 1266, 1296, 1334, 1425, 1462, 1518, 1533, 3127, 3138, 3146, 3171, 3234, 3542
Zero-point energy: 72.2 kcal/mol
Entropy at 298.15 K (vibrations below 60 cm^-1 counted as 60): 392.0 J/(mol K)
Rotational constants (GHz): 2.686, 0.899, 0.836

16
FC(F)(F)[C@H]1N[C@H]1[C@@H]1CO1
F -1.104 2.239 -1.129
C -0.019 1.459 -1.240
F 0.605 1.810 -2.370
F 0.792 1.751 -0.228
C -0.429 0.018 -1.292
N 0.585 -0.964 -0.934
C -0.608 -0.837 -0.095
C -0.424 -0.385 1.312
C 0.898 -0.270 1.911
O 0.065 -1.402 2.191
H -1.074 -0.172 -2.140
H 0.523 -1.772 -1.540
H -1.369 -1.601 -0.204
H -1.238 0.201 1.724
H 1.041 0.407 2.743
H 1.758 -0.481 1.291

### FC(F)(F)[C@H]1N[C@@H]1[C@H]1CO1, C5H6F3NO

Harmonic vibrations (cm^-1): 55, 86, 126, 159, 227, 266, 372, 431, 463, 544, 583, 598, 686, 784, 835, 887, 907, 936, 982, 1015, 1064, 1106, 1134, 1154, 1168, 1178, 1196, 1206, 1239, 1274, 1299, 1319, 1394, 1433, 1526, 1534, 3119, 3144, 3176, 3186, 3219, 3502
Zero-point energy: 72.2 kcal/mol
Entropy at 298.15 K (vibrations below 60 cm^-1 counted as 60): 393.5 J/(mol K)
Rotational constants (GHz): 2.759, 0.801, 0.752

16
FC(F)(F)[C@H]1N[C@@H]1[C@H]1CO1
F 1.757 -1.262 -1.768
C 1.533 -1.572 -0.482
F 2.604 -1.194 0.214
F 1.450 -2.903 -0.405
C 0.276 -0.915 -0.007
N 0.104 -0.857 1.443
C 0.324 0.383 0.686
C -0.807 1.337 0.512
C -1.347 1.649 -0.810
O -2.033 0.753 0.074
H -0.587 -1.135 -0.621
H -0.887 -0.954 1.641
H 1.290 0.833 0.872
H -0.926 2.069 1.302
H -0.902 1.178 -1.677
H -1.849 2.593 -0.974

### CN(C)[C@H]1CC[C@H](/C(Cl)=N/OC#N)CNC1, C10H17ClN4O

Harmonic vibrations (cm^-1): 26, 35, 63, 85, 104, 106, 126, 180, 215, 230, 239, 256, 259, 276, 292, 330, 340, 366, 403, 430, 462, 477, 488, 505, 552, 620, 624, 684, 698, 751, 785, 860, 872, 880, 902, 932, 982, 1021, 1059, 1071, 1075, 1090, 1092, 1119, 1122, 1172, 1188, 1190, 1208, 1216, 1246, 1252, 1289, 1303, 1313, 1336, 1352, 1358, 1366, 1389, 1396, 1414, 1430, 1448, 1474, 1480, 1484, 1492, 1494, 1496, 1504, 1508, 1511, 1525, 1656, 2301, 2934, 2947, 2962, 2970, 3028, 3033, 3059, 3066, 3069, 3075, 3078, 3079, 3086, 3107, 3119, 3145, 3562
Zero-point energy: 173.2 kcal/mol
Entropy at 298.15 K (vibrations below 60 cm^-1 counted as 60): 542.4 J/(mol K)
Rotational constants (GHz): 1.194, 0.188, 0.180

33
CN(C)[C@H]1CC[C@H](/C(Cl)=N/OC#N)CNC1
C 0.146 -1.077 -2.978
N 0.931 0.116 -2.710
C 2.223 0.010 -3.360
C 1.051 0.452 -1.288
C -0.240 1.122 -0.824
C -0.331 1.378 0.682
C -0.920 0.189 1.452
C -1.299 0.595 2.845
Cl -0.075 1.214 3.879
N -2.518 0.461 3.194
O -2.713 0.894 4.555
C -3.962 0.731 4.873
N -5.058 0.612 5.231
C -0.012 -1.042 1.505
N 0.376 -1.475 0.173
C 1.492 -0.711 -0.382
H 0.656 -2.003 -2.673
H -0.806 -1.038 -2.457
H -0.043 -1.139 -4.049
H 2.788 0.930 -3.213
H 2.074 -0.134 -4.429
H 2.830 -0.833 -2.994
H 1.844 1.203 -1.236
H -1.094 0.521 -1.133
H -0.316 2.067 -1.360
H 0.647 1.642 1.092
H -0.981 2.238 0.853
H -1.854 -0.103 0.968
H -0.562 -1.852 1.986
H 0.864 -0.814 2.130
H 0.618 -2.454 0.207
H 2.124 -1.383 -0.964
H 2.122 -0.317 0.426